Reaction enthalpies from bond strengths, calculated (isolated molecules, 298.15 K, bond dissociation enthalpies in kJ/mol, ±2 kJ/mol)

CC(S)CCC(F)(F)F + Br (hydrogen bromide) -> FC(F)(F)CCC(S)Br + C (methane)
Broken: C-C in CC(S)CCC(F)(F)F 352.8, Br-H in Br (hydrogen bromide) 364.7
Formed: C-Br in FC(F)(F)CCC(S)Br 263.3, C-H in C (methane) 438.0
ΔH = 717.5 - 701.3 = 16.2 kJ/mol

CC(S)CCC1CC1 + N (ammonia) -> CN (methylamine) + SCCCC1CC1
Broken: C-C in CC(S)CCC1CC1 350.5, N-H in N (ammonia) 448.6
Formed: C-N in CN (methylamine) 352.4, C-H in SCCCC1CC1 392.6
ΔH = 799.1 - 745.0 = 54.1 kJ/mol

CC(S)CCCO + ClCl (chlorine) -> OCCCl + CC(S)CCl
Broken: C-C in CC(S)CCCO 369.8, Cl-Cl in ClCl (chlorine) 242.0
Formed: C-Cl in OCCCl 360.0, C-Cl in CC(S)CCl 352.2
ΔH = 611.8 - 712.2 = -100.4 kJ/mol